Vibrations, calculated (isolated molecules, harmonic):

C[S@](=O)CO/C=C/C(F)(F)F, C5H7F3O2S:

Vibrational wavenumbers, cm⁻¹: 26, 36, 64, 90, 137, 206, 210, 249, 272, 320, 344, 350, 421, 460, 527, 585, 590, 654, 696, 702, 831, 887, 907, 948, 959, 987, 1042, 1112, 1158, 1169, 1199, 1282, 1313, 1326, 1344, 1355, 1386, 1454, 1464, 1475, 1741, 3050, 3051, 3133, 3156, 3170, 3215, 3223
Zero-point energy: 325 kJ/mol
Entropy at 298.15 K (vibrations below 60 cm^-1 counted as 60): 456.8 J/(mol K)
Rotational constants (GHz): 2.083, 0.402, 0.389

C[S@](=O)CO/C=C\C1CC1, C7H12O2S:

Vibrational wavenumbers, cm⁻¹: 16, 41, 55, 98, 128, 201, 241, 271, 280, 310, 329, 362, 486, 549, 646, 685, 704, 742, 776, 829, 856, 906, 915, 919, 956, 970, 978, 1010, 1052, 1075, 1110, 1138, 1171, 1194, 1206, 1222, 1264, 1311, 1328, 1342, 1353, 1446, 1452, 1465, 1474, 1478, 1514, 1726, 3033, 3048, 3120, 3144, 3148, 3154, 3168, 3178, 3192, 3211, 3230, 3244
Zero-point energy: 475 kJ/mol
Entropy at 298.15 K (vibrations below 60 cm^-1 counted as 60): 447.3 J/(mol K)
Rotational constants (GHz): 2.571, 0.508, 0.492

C[S@](=O)CO/C=C/CC(=O)O, C6H10O4S:

Vibrational wavenumbers, cm⁻¹: 29, 37, 40, 69, 80, 167, 204, 238, 248, 282, 320, 340, 380, 389, 475, 521, 623, 655, 667, 682, 760, 808, 887, 906, 934, 949, 959, 1003, 1029, 1107, 1130, 1153, 1189, 1239, 1266, 1301, 1316, 1333, 1342, 1373, 1420, 1456, 1461, 1470, 1488, 1721, 1823, 3043, 3043, 3056, 3097, 3135, 3150, 3162, 3202, 3206, 3773
Zero-point energy: 425 kJ/mol
Entropy at 298.15 K (vibrations below 60 cm^-1 counted as 60): 473.2 J/(mol K)
Rotational constants (GHz): 2.186, 0.362, 0.340

C[S@](=O)CO/C=C/CF, C5H9FO2S:

Vibrational wavenumbers, cm⁻¹: 36, 54, 79, 129, 177, 201, 220, 271, 319, 350, 360, 414, 495, 637, 683, 762, 827, 903, 943, 951, 968, 1012, 1029, 1034, 1108, 1159, 1209, 1267, 1273, 1314, 1323, 1341, 1376, 1417, 1456, 1470, 1485, 1519, 1710, 3043, 3058, 3061, 3114, 3137, 3151, 3163, 3203, 3205
Zero-point energy: 367 kJ/mol
Entropy at 298.15 K (vibrations below 60 cm^-1 counted as 60): 429.0 J/(mol K)
Rotational constants (GHz): 2.407, 0.638, 0.581